## Deprotonation enthalpies (computed, isolated molecules, 298.15 K, machine-learned potential, ±0.5 kcal/mol)

### CCCC(N)=O

ion formed: atom, deprotonation enthalpy (kcal/mol)
CCCC([NH-])=O: N, 360.9
CC[CH-]C(N)=O: C, 375.5

### O=C(O)CN[SiH3]

O=C([O-])CN[SiH3]: O, 336.4
O=C(O)[CH-]N[SiH3]: C, 362.7

### C#CCC(C=C)N=C=O

[C-]#CCC(C=C)N=C=O: C, 370.2

### CC(=O)NCSCC=O

CC(=O)NCS[CH-]C=O: C, 337.0
CC(=O)[N-]CSCC=O: N, 345.3
[CH2-]C(=O)NCSCC=O: C, 363.5

### C1CC2OCOCC2N1

C1CC2OCOCC2[N-]1: N, 386.1

### N#CC1COOC1

N#C[C-]1COOC1: C, 360.3